Reaction enthalpies from bond strengths (computed, isolated molecules, 298.15 K, bond dissociation enthalpies in kcal/mol, machine-learned potential, ±0.6 kcal/mol)

OCC1CCN(c2ccccc2)CC1 + C (methane) → CC1CCN(c2ccccc2)CC1 + CO (methanol); broken C-C in OCC1CCN(c2ccccc2)CC1 81.5, C-H in C (methane) 104.7; formed C-C in CC1CCN(c2ccccc2)CC1 89.7, C-H in CO (methanol) 96.0; ΔH 186.2 - 185.7 = 0.5 kcal/mol